Reaction thermochemistry (calculated, isolated molecules, 298.15 K, machine-learned potential, ±3 kJ/mol)

| reaction | type | reaction enthalpy (kJ/mol) | ΔG (kJ/mol) |
| --- | --- | --- | --- |
| CCN1CCOC(C(C)C)C1 + methane (C) = ethane (CC) + CCC1CN(CC)CCO1 | exchange of groups with methane | 15 | 10 |
| CCN1CCOC(C(C)C)C1 + methane (C) = propane (CCC) + CCN1CCOC(C)C1 | exchange of groups with methane | 15 | 7 |
| CCN1CCOC(C(N)=O)C1 + methane (C) = ethane (CC) + CN1CCOC(C(N)=O)C1 | exchange of groups with methane | 15 | 12 |
| CCN1CCOC(C(N)=O)C1 + methane (C) = CCN1CCOC(C)C1 + formamide (NC=O) | exchange of groups with methane | 35 | 26 |